Enthalpies of homolysis, calculated (isolated molecules, 298.15 K, some bonds left out, ±0.6 kcal/mol):

CN(C)c1cc2ccc(-c3ccccc3)cc2o1:

bond	radicals formed	enthalpy of homolysis (kcal/mol)
C-N	methyl radical ([CH3]) + C[N]c1cc2ccc(-c3ccccc3)cc2o1	61.8
C-N	C[N]C + [c]1cc2ccc(-c3ccccc3)cc2o1	106.3
C-C	CN(C)c1cc2cc[c]cc2o1 + phenyl radical ([c]1ccccc1)	118.5
C-H	[CH2]N(C)c1cc2ccc(-c3ccccc3)cc2o1 + hydrogen atom ([H])	91.9
C-H	CN(C)c1[c]c2ccc(-c3ccccc3)cc2o1 + hydrogen atom ([H])	120.5
C-H	CN(C)c1cc2[c]cc(-c3ccccc3)cc2o1 + hydrogen atom ([H])	113.3
C-H	CN(C)c1cc2c[c]c(-c3ccccc3)cc2o1 + hydrogen atom ([H])	112.7
C-H	CN(C)c1cc2ccc(-c3[c]cccc3)cc2o1 + hydrogen atom ([H])	112.3
C-H	CN(C)c1cc2ccc(-c3c[c]ccc3)cc2o1 + hydrogen atom ([H])	112.4
C-H	CN(C)c1cc2ccc(-c3cc[c]cc3)cc2o1 + hydrogen atom ([H])	112.9
C-H	CN(C)c1cc2ccc(-c3ccccc3)[c]c2o1 + hydrogen atom ([H])	114.7

CS(=O)(=O)c1cccc2cc(Cl)[nH]c12:

bond	radicals formed	enthalpy of homolysis (kcal/mol)
C-S	methyl radical ([CH3]) + O=[S](=O)c1cccc2cc(Cl)[nH]c12	72.4
C-S	C[S](=O)=O + Clc1cc2ccc[c]c2[nH]1	87.8
C-Cl	CS(=O)(=O)c1cccc2c[c][nH]c12 + chlorine atom ([Cl])	101.3
C-H	[CH2]S(=O)(=O)c1cccc2cc(Cl)[nH]c12 + hydrogen atom ([H])	104.1
C-H	CS(=O)(=O)c1[c]ccc2cc(Cl)[nH]c12 + hydrogen atom ([H])	114.8
C-H	CS(=O)(=O)c1c[c]cc2cc(Cl)[nH]c12 + hydrogen atom ([H])	113.7
C-H	CS(=O)(=O)c1cc[c]c2cc(Cl)[nH]c12 + hydrogen atom ([H])	113.4
C-H	CS(=O)(=O)c1cccc2[c]c(Cl)[nH]c12 + hydrogen atom ([H])	121.4
N-H	CS(=O)(=O)c1cccc2c1[N]C(Cl)=C2 + hydrogen atom ([H])	95.5

CC(C)C1CN(Br)CCO1:

bond	radicals formed	enthalpy of homolysis (kcal/mol)
C-C	methyl radical ([CH3]) + C[CH]C1CN(Br)CCO1	88.6
C-C	isopropyl radical (C[CH]C) + BrN1C[CH]OCC1	87.0
Br-N	CC(C)C1C[N]CCO1 + bromine atom ([Br])	47.8
C-H	[CH2]C(C)C1CN(Br)CCO1 + hydrogen atom ([H])	101.3
C-H	C[C](C)C1CN(Br)CCO1 + hydrogen atom ([H])	96.9
C-H	CC(C)[C]1CN(Br)CCO1 + hydrogen atom ([H])	96.2
C-H	CC(C)C1CN(Br)C[CH]O1 + hydrogen atom ([H])	96.8

CCNC(=O)c1cccc(C(C)=O)c1:

bond	radicals formed	enthalpy of homolysis (kcal/mol)
C-C	methyl radical ([CH3]) + [CH2]NC(=O)c1cccc(C(C)=O)c1	83.2
C-N	ethyl radical ([CH2]C) + CC(=O)c1cccc(C([NH])=O)c1	94.7
C-N	CC[NH] + CC(=O)c1cccc([C]=O)c1	96.9
C-C	CCN[C]=O + CC(=O)c1c[c]ccc1	101.5
C-C	CCNC(=O)c1c[c]ccc1 + acetyl radical (C[C]=O)	98.3
C-C	CCNC(=O)c1cccc([C]=O)c1 + methyl radical ([CH3])	85.5
C-H	[CH2]CNC(=O)c1cccc(C(C)=O)c1 + hydrogen atom ([H])	102.3
C-H	C[CH]NC(=O)c1cccc(C(C)=O)c1 + hydrogen atom ([H])	92.3
N-H	CC[N]C(=O)c1cccc(C(C)=O)c1 + hydrogen atom ([H])	106.5
C-H	CCNC(=O)c1[c]ccc(C(C)=O)c1 + hydrogen atom ([H])	111.4
C-H	CCNC(=O)c1c[c]cc(C(C)=O)c1 + hydrogen atom ([H])	113.0
C-H	CCNC(=O)c1cc[c]c(C(C)=O)c1 + hydrogen atom ([H])	112.1
C-H	[CH2]C(=O)c1cccc(C(=O)NCC)c1 + hydrogen atom ([H])	96.6
C-H	CCNC(=O)c1[c]c(C(C)=O)ccc1 + hydrogen atom ([H])	110.6